## Computed bonds broken and formed (isolated molecules, 298.15 K, bond dissociation enthalpies in kcal/mol, from a machine-learned potential, ±0.6 kcal/mol)

N#Cc1nc2ccc(S)cc2[nH]1 + hydrogen bromide, Br -> N#Cc1nc2ccc(Br)cc2[nH]1 + hydrogen sulfide, S; broken C-S in N#Cc1nc2ccc(S)cc2[nH]1 87.7, Br-H in hydrogen bromide, Br 87.2; formed C-Br in N#Cc1nc2ccc(Br)cc2[nH]1 81.8, S-H in hydrogen sulfide, S 90.9; ΔH 174.9 - 172.7 = 2.2 kcal/mol